Distorted molecules: calculated positions (Å) and forces (eV/Å, ±0.009); atoms in the order of the SMILES, hydrogens last

# CS(=O)(=O)CC[C@@H](Cl)C(F)F

Energy above the relaxed shape: 1.408 eV

atom  x (Å)   y (Å)   z (Å)   Fx (eV/Å)  Fy (eV/Å)  Fz (eV/Å)
C1    1.096   1.815   2.447   -0.360     0.027      0.008
S2    0.965   0.392   1.413   -17.525    6.247      3.761
O3    0.000   -0.496  2.000   -0.128     0.186      -0.036
O4    2.130   -0.027  1.165   18.271     -6.709     -3.839
C5    0.285   1.041   -0.098  -0.324     0.052      0.200
C6    0.107   -0.067  -1.131  -0.027     0.076      -0.010
C7    -1.080  -0.982  -0.871  0.014      -0.029     -0.028
Cl8   -2.604  -0.052  -0.898  0.002      0.003      -0.005
C9    -1.186  -2.049  -1.942  -0.019     0.016      0.045
F10   -2.170  -2.922  -1.640  0.016      0.005      -0.016
F11   -0.022  -2.749  -1.975  0.003      -0.010     -0.008
H12   1.489   1.449   3.393   -0.003     0.005      0.018
H13   1.786   2.525   2.003   0.014      0.041      -0.021
H14   0.110   2.246   2.593   0.045      0.075      0.066
H15   0.998   1.782   -0.455  0.008      0.039      -0.021
H16   -0.661  1.525   0.141   0.003      0.034      -0.108
H17   -0.019  0.401   -2.110  0.015      -0.029     0.006
H18   1.010   -0.676  -1.170  0.004      -0.035     -0.025
H19   -1.017  -1.460  0.103   -0.005     0.008      0.016
H20   -1.374  -1.640  -2.935  -0.003     -0.003     -0.004

# O=[N+]([O-])c1cc(C(F)F)[nH]n1

Energy above the relaxed shape: 1.051 eV

atom  x (Å)   y (Å)   z (Å)   Fx (eV/Å)  Fy (eV/Å)  Fz (eV/Å)
O1    0.586   -1.367  3.175   -1.758     5.795      -1.747
N2    0.175   -0.012  2.782   1.154      -3.711     1.611
O3    -0.047  0.917   3.535   0.373      -1.417     -0.500
C4    0.031   0.206   1.358   0.246      -0.729     0.525
C5    0.258   -0.747  0.355   0.011      -0.009     -0.064
C6    -0.005  -0.045  -0.797  -0.010     -0.026     0.030
C7    0.004   -0.456  -2.227  0.018      -0.019     -0.036
F8    0.150   0.650   -3.003  0.000      0.008      0.005
F9    -1.176  -1.027  -2.571  -0.002     0.010      0.017
N10   -0.353  1.209   -0.420  -0.009     0.024      0.012
N11   -0.334  1.391   0.897   -0.022     0.091      0.081
H12   0.562   -1.769  0.472   0.001      -0.014     0.037
H13   0.801   -1.157  -2.463  -0.004     0.001      0.009
H14   -0.583  1.980   -1.024  0.002      -0.004     0.019

# C=C/C=C(/O)C(=O)C(F)F

Energy above the relaxed shape: 2.757 eV

atom  x (Å)   y (Å)   z (Å)   Fx (eV/Å)  Fy (eV/Å)  Fz (eV/Å)
C1    0.052   -2.810  0.575   -0.027     -8.159     3.924
C2    0.019   -1.598  0.454   0.845      5.581      -13.470
C3    -0.065  -0.444  1.067   -0.495     3.259      5.163
C4    -0.090  0.894   0.866   0.015      -0.088     -0.211
O5    -0.193  1.691   1.961   0.019      -0.281     -0.103
C6    -0.023  1.686   -0.377  0.020      0.052      -0.178
O7    -0.057  2.904   -0.292  -0.007     -0.034     0.053
C8    0.083   1.119   -1.788  0.015      -0.168     -0.061
F9    -0.970  0.318   -2.067  -0.016     0.107      -0.009
F10   1.215   0.391   -1.932  0.004      0.110      0.001
H11   -0.022  -3.040  1.629   0.006      -1.244     0.515
H12   0.133   -3.638  -0.113  -0.003     0.503      -0.192
H13   0.118   -1.354  -0.920  -0.274     -0.602     3.674
H14   -0.133  -0.726  2.113   -0.099     0.916      0.929
H15   -0.190  2.602   1.635   0.000      0.042      -0.055
H16   0.100   1.944   -2.496  -0.005     0.007      0.019

# O=C(O)COCc1ccncc1

Energy above the relaxed shape: 0.715 eV

atom  x (Å)   y (Å)   z (Å)   Fx (eV/Å)  Fy (eV/Å)  Fz (eV/Å)
O1    -3.235  -0.881  -0.364  0.003      -0.004     0.013
C2    -2.655  -0.127  -1.094  -0.019     -0.004     -0.043
O3    -2.838  -0.096  -2.430  0.023      0.019      0.025
C4    -1.626  0.908   -0.688  0.023      -0.013     0.010
O5    -1.454  1.000   0.695   -0.008     -0.015     0.005
C6    -0.738  -0.091  1.255   0.011      0.095      0.004
C7    0.704   -0.122  0.819   0.428      0.028      -0.146
C8    1.464   1.043   0.759   2.257      1.317      -0.455
C9    2.864   1.069   0.357   -6.619     -9.610     0.592
N10   3.401   -0.182  0.032   0.467      2.120      0.156
C11   2.666   -1.293  0.092   -0.081     0.739      0.138
C12   1.327   -1.314  0.472   -0.050     -0.013     0.014
H13   -3.494  -0.773  -2.634  -0.017     -0.015     -0.004
H14   -1.969  1.877   -1.043  -0.009     0.018      -0.002
H15   -0.692  0.679   -1.213  -0.004     -0.002     0.004
H16   -0.798  0.058   2.331   -0.008     0.001      0.007
H17   -1.229  -1.035  1.016   0.020      -0.007     -0.004
H18   1.023   1.998   1.010   -0.264     -0.018     0.073
H19   3.400   1.854   0.310   3.810      5.309      -0.376
H20   3.168   -2.212  -0.181  0.042      0.051      -0.008
H21   0.782   -2.249  0.491   -0.006     0.003      -0.002